## Isomers of C7H13BO4, calculated (gas phase, 298.15 K, from a machine-learned potential, ±0.9 kJ/mol)

isomer                relative enthalpy (kJ/mol)
C=C(CCO)CO/C=C/B(O)O  2.0
C=C(CCO)CO/C=C\B(O)O  0.0